## Calculated interaction energies of O=C=C/C=C/[SiH3] and O=c1cccc[nH]1, C···H (isolated molecules, molecules kept rigid in the shapes that they have in contact, zero with the same shapes far apart, machine-learned potential, ±0.1 kcal/mol)

{"distance_angstrom": 1.94, "energy_kcal_per_mol": -4.9}
{"distance_angstrom": 2.14, "energy_kcal_per_mol": -7.3}
{"distance_angstrom": 2.34, "energy_kcal_per_mol": -7.9}
{"distance_angstrom": 2.54, "energy_kcal_per_mol": -7.6}
{"distance_angstrom": 2.74, "energy_kcal_per_mol": -6.8}
{"distance_angstrom": 3.04, "energy_kcal_per_mol": -5.5}
{"distance_angstrom": 3.34, "energy_kcal_per_mol": -4.3}
{"distance_angstrom": 3.84, "energy_kcal_per_mol": -2.8}
{"distance_angstrom": 4.34, "energy_kcal_per_mol": -1.9}
{"distance_angstrom": 5.34, "energy_kcal_per_mol": -0.9}
{"distance_angstrom": 6.34, "energy_kcal_per_mol": -0.5}
{"distance_angstrom": 8.34, "energy_kcal_per_mol": -0.2}